Calculated electron affinities of radicals (isolated molecules, 298.15 K, from a machine-learned potential, ±0.6 kcal/mol):

radical: anion, electron affinity (kcal/mol)
C#CCOC(=O)Cc1ccc([NH])cc1: C#CCOC(=O)Cc1ccc([NH-])cc1, 41.8
C#CCOC(=O)[CH]c1ccc(N)cc1: C#CCOC(=O)[CH-]c1ccc(N)cc1, 42.2
C#Cc1cccc(OC([CH2])=O)c1C1CC1: C#Cc1cccc(OC([CH2-])=O)c1C1CC1, 51.7
[C]#CCc1ccco1: [C-]#CCc1ccco1, 71.8
[C]#CCOC(=O)Cc1ccc(N)cc1: [C-]#CCOC(=O)Cc1ccc(N)cc1, 77.1
[C]#Cc1cccc(OC(C)=O)c1C1CC1: [C-]#Cc1cccc(OC(C)=O)c1C1CC1, 78.5